## Calculated conformers of C[Si](C)(CC=O)[C@H]1CN[C@H](C(F)(F)F)[C@@H]1OC(=O)c1cncnc1 (gas phase, atoms numbered as in the SMILES, hydrogens last, from a machine-learned potential, ±0.4 kJ/mol)

{"conformer": "1", "shape": "C1-Si2-C4-C5 -178°; Si2-C4-C5-O6 -83°; C1-Si2-C7-C8 147°; N9-C10-C11-F12 -176°; C10-C15-O16-C17 154°", "relative_energy_kj_per_mol": 0.00}
{"conformer": "2", "shape": "C1-Si2-C4-C5 71°; Si2-C4-C5-O6 -22°; C1-Si2-C7-C8 50°; N9-C10-C11-F12 -167°; C10-C15-O16-C17 165°", "relative_energy_kj_per_mol": 5.35}
{"conformer": "3", "shape": "C1-Si2-C4-C5 73°; Si2-C4-C5-O6 -33°; C1-Si2-C7-C8 69°; N9-C10-C11-F12 -65°; C10-C15-O16-C17 77°", "relative_energy_kj_per_mol": 8.34}
{"conformer": "4", "shape": "C1-Si2-C4-C5 -180°; Si2-C4-C5-O6 96°; C1-Si2-C7-C8 -178°; N9-C10-C11-F12 -46°; C10-C15-O16-C17 169°", "relative_energy_kj_per_mol": 8.78}
{"conformer": "5", "shape": "C1-Si2-C4-C5 176°; Si2-C4-C5-O6 -88°; C1-Si2-C7-C8 -68°; N9-C10-C11-F12 71°; C10-C15-O16-C17 163°", "relative_energy_kj_per_mol": 9.23}